Isomers (calculated, isolated molecules, 298.15 K)

C8H14O3 (±0.009 eV)

isomer                 enthalpy above the lowest of these (eV)
CC(C)CC(=O)/C=C(/O)CO  0.284
CC(C)CC(=O)/C=C(\O)CO  0.000

C5H9N (±0.007 eV)

isomer        enthalpy above the lowest of these (eV)
C=C/C(C)=C\N  0.042
C=C/C(C)=C/N  0.000

C12H14F2O (±0.03 eV)

isomer                              enthalpy above the lowest of these (eV)
C=C[C@@H](C[C@H](C=C)C(F)F)c1ccco1  2.024
COc1ccc([C@@H]2CC[C@H]2C(F)F)cc1    1.253
O=CC[C@@H](Cc1ccccc1)CC(F)F         0.334
FC(F)[C@@H]1CC[C@H](Oc2ccccc2)C1    0.323
OCc1ccc2c(c1)[C@@H](C(F)F)CCC2      0.000